## Computed enthalpies of isomers (gas phase, 298.15 K, machine-learned potential, ±0.015 eV)

### C8H13NO

isomer                 enthalpy above the lowest of these (eV)
C#C[C@@H](C)CCNC(C)=O  0.256
C#CCC[C@@H](C)NC(C)=O  0.225
CC(C)(C)CC#CC(N)=O     0.000

### C18H29N3O2S

isomer                                                                         enthalpy above the lowest of these (eV)
CC(C)N1C[C@@H](S[C@H]2CC[C@@H]3CCC[C@@H](C#N)[C@@H]3C2)[C@@H]([N+](=O)[O-])C1  0.430
CC(C)N1C[C@@H](S[C@H]2CC[C@@H]3CCC[C@H](C#N)[C@H]3C2)[C@@H]([N+](=O)[O-])C1    0.353
CC(C)N1C[C@@H](S[C@@H]2CC[C@@H]3CCC[C@H](C#N)[C@H]3C2)[C@@H]([N+](=O)[O-])C1   0.018
CC(C)N1C[C@@H](S[C@@H]2CC[C@H]3CCC[C@H](C#N)[C@@H]3C2)[C@@H]([N+](=O)[O-])C1   0.000

### C9H14F3NO

isomer                           enthalpy above the lowest of these (eV)
C=C[C@@H]1CCCNC[C@@H]1OC(F)(F)F  0.006
C=C[C@@H]1CCCNC[C@H]1OC(F)(F)F   0.000